**Calculated heats of reaction (isolated molecules, 298.15 K, ±1.7 to 5 kJ/mol)**

reaction                                                                                                    ΔH (kJ/mol)  Gibbs energy of reaction (kJ/mol)
O=[N+]([O-])CC(=NO)c1ccc(Cl)cc1 + Cl -> O=[N+]([O-])CC(=NO)c1ccccc1 + ClCl                                  121.7        119.5
O=[N+]([O-])CC(NO)c1ccccc1 -> O=[N+]([O-])CC(=NO)c1ccccc1 + [H][H]                                          61.8         26.1
NC(=O)C(NS(=O)(=O)C1OCCc2conc21)C(=O)n1cnnc1Cl + Cl -> NC(=O)C(NS(=O)(=O)C1OCCc2conc21)C(=O)n1cnnc1 + ClCl  92.5         89.7
NC(=O)C(NS(=O)(=O)C1OCCc2conc21)C(O)(O)n1cnnc1 -> NC(=O)C(NS(=O)(=O)C1OCCc2conc21)C(=O)n1cnnc1 + O          38.9         -13.9
C#CCC + CC(C)Br -> C#CCCC(C)Br + C                                                                          -14.2        -4.8
C#CCC(Cl)C(C)Br + Cl -> C#CCCC(C)Br + ClCl                                                                  119.8        116.5
O=[N+]([O-])c1cccc(Cc2ccc3cccc(Cl)c3c2)c1 + O -> Clc1cccc2ccc(Cc3ccccc3)cc12 + O[N+](=O)[O-]                128.8        121.1
O=[N+]([O-])c1c(Cc2ccccc2)ccc2cccc(Cl)c12 + O -> Clc1cccc2ccc(Cc3ccccc3)cc12 + O[N+](=O)[O-]                87.8         80.4
COC(O)COc1nnn[nH]1 -> O=CCOc1nnn[nH]1 + CO                                                                  65.8         10.8
O=C(O)COc1nnn[nH]1 + O -> O=CCOc1nnn[nH]1 + OO                                                              369.4        363.6
NC(=O)c1nc(O)sc1[N+](=O)[O-] + O -> NC(=O)c1csc(O)n1 + O[N+](=O)[O-]                                        65.7         58.2
N + O=C(O)c1csc(O)n1 -> NC(=O)c1csc(O)n1 + O                                                                -19.1        -21.0
C#CC + OCS -> C#CC(O)S + C                                                                                  -1.1         3.7
C#CC(=O)S + [H][H] -> C#CC(O)S                                                                              -45.7        -9.9
CC(Cl)CNc1cccc(N)c1 + Cl -> CCCNc1cccc(N)c1 + ClCl                                                          136.0        130.4
CCC(Cl)Nc1cccc(N)c1 + Cl -> CCCNc1cccc(N)c1 + ClCl                                                          147.7        143.6